## Reaction enthalpies from bond strengths (calculated, isolated molecules, 298.15 K, bond dissociation enthalpies in kJ/mol, ±2 kJ/mol)

CC(C#N)CCc1ccccc1 + O -> CC(C#N)CCO + c1ccccc1
Broken: C-C in CC(C#N)CCc1ccccc1 435, O-H in O 496
Formed: C-O in CC(C#N)CCO 398, C-H in c1ccccc1 471
ΔH = 931 - 869 = 62 kJ/mol